**Bond dissociation enthalpies, calculated (gas phase, 298.15 K, some bonds left out, from a machine-learned potential, ±0.5 kcal/mol)**

NCC(=O)C(=O)O:

{"bond": "C-H", "radicals_formed": "N[CH]C(=O)C(=O)O + hydrogen atom, [H]", "bond_dissociation_enthalpy_kcal_per_mol": 69.9}
{"bond": "C-N", "radicals_formed": "amino radical, [NH2] + [CH2]C(=O)C(=O)O", "bond_dissociation_enthalpy_kcal_per_mol": 78.4}
{"bond": "C-C", "radicals_formed": "NC[C]=O + O=[C]O", "bond_dissociation_enthalpy_kcal_per_mol": 80.0}
{"bond": "C-C", "radicals_formed": "[CH2]N + O=[C]C(=O)O", "bond_dissociation_enthalpy_kcal_per_mol": 80.7}
{"bond": "N-H", "radicals_formed": "[NH]CC(=O)C(=O)O + hydrogen atom, [H]", "bond_dissociation_enthalpy_kcal_per_mol": 101.4}
{"bond": "C-O", "radicals_formed": "NCC(=O)[C]=O + hydroxyl radical, [OH]", "bond_dissociation_enthalpy_kcal_per_mol": 107.5}

CC#CCOCBr:

{"bond": "C-Br", "radicals_formed": "[CH2]OCC#CC + bromine atom, [Br]", "bond_dissociation_enthalpy_kcal_per_mol": 70.2}
{"bond": "C-O", "radicals_formed": "[CH2]C#CC + [O]CBr", "bond_dissociation_enthalpy_kcal_per_mol": 73.1}
{"bond": "C-H", "radicals_formed": "CC#C[CH]OCBr + hydrogen atom, [H]", "bond_dissociation_enthalpy_kcal_per_mol": 86.8}
{"bond": "C-O", "radicals_formed": "CC#CC[O] + [CH2]Br", "bond_dissociation_enthalpy_kcal_per_mol": 88.4}
{"bond": "C-H", "radicals_formed": "[CH2]C#CCOCBr + hydrogen atom, [H]", "bond_dissociation_enthalpy_kcal_per_mol": 91.4}
{"bond": "C-H", "radicals_formed": "CC#CCO[CH]Br + hydrogen atom, [H]", "bond_dissociation_enthalpy_kcal_per_mol": 98.0}
{"bond": "C-C", "radicals_formed": "[C]#CC + [CH2]OCBr", "bond_dissociation_enthalpy_kcal_per_mol": 121.5}
{"bond": "C-C", "radicals_formed": "methyl radical, [CH3] + [C]#CCOCBr", "bond_dissociation_enthalpy_kcal_per_mol": 126.5}

2-aminopyridine, Nc1ccccn1:

{"bond": "N-H", "radicals_formed": "[NH]c1ccccn1 + hydrogen atom, [H]", "bond_dissociation_enthalpy_kcal_per_mol": 95.0}
{"bond": "C-N", "radicals_formed": "amino radical, [NH2] + [c]1ccccn1", "bond_dissociation_enthalpy_kcal_per_mol": 105.0}
{"bond": "C-H", "radicals_formed": "Nc1ccc[c]n1 + hydrogen atom, [H]", "bond_dissociation_enthalpy_kcal_per_mol": 107.4}
{"bond": "C-H", "radicals_formed": "Nc1c[c]ccn1 + hydrogen atom, [H]", "bond_dissociation_enthalpy_kcal_per_mol": 112.0}
{"bond": "C-H", "radicals_formed": "Nc1[c]cccn1 + hydrogen atom, [H]", "bond_dissociation_enthalpy_kcal_per_mol": 112.9}
{"bond": "C-H", "radicals_formed": "Nc1cc[c]cn1 + hydrogen atom, [H]", "bond_dissociation_enthalpy_kcal_per_mol": 114.5}

OCCc1ccon1:

{"bond": "C-C", "radicals_formed": "[CH2]O + [CH2]c1ccon1", "bond_dissociation_enthalpy_kcal_per_mol": 79.9}
{"bond": "C-H", "radicals_formed": "OC[CH]c1ccon1 + hydrogen atom, [H]", "bond_dissociation_enthalpy_kcal_per_mol": 92.4}
{"bond": "C-H", "radicals_formed": "O[CH]Cc1ccon1 + hydrogen atom, [H]", "bond_dissociation_enthalpy_kcal_per_mol": 95.1}
{"bond": "C-O", "radicals_formed": "hydroxyl radical, [OH] + [CH2]Cc1ccon1", "bond_dissociation_enthalpy_kcal_per_mol": 96.4}
{"bond": "O-H", "radicals_formed": "[O]CCc1ccon1 + hydrogen atom, [H]", "bond_dissociation_enthalpy_kcal_per_mol": 106.5}
{"bond": "C-C", "radicals_formed": "[CH2]CO + [c]1ccon1", "bond_dissociation_enthalpy_kcal_per_mol": 111.4}
{"bond": "C-H", "radicals_formed": "OCCc1c[c]on1 + hydrogen atom, [H]", "bond_dissociation_enthalpy_kcal_per_mol": 118.8}
{"bond": "C-H", "radicals_formed": "OCCc1[c]con1 + hydrogen atom, [H]", "bond_dissociation_enthalpy_kcal_per_mol": 121.5}

OCCCCCCCO:

{"bond": "C-C", "radicals_formed": "[CH2]O + [CH2]CCCCCO", "bond_dissociation_enthalpy_kcal_per_mol": 87.7}
{"bond": "C-C", "radicals_formed": "[CH2]CCO + [CH2]CCCO", "bond_dissociation_enthalpy_kcal_per_mol": 90.5}
{"bond": "C-C", "radicals_formed": "[CH2]CO + [CH2]CCCCO", "bond_dissociation_enthalpy_kcal_per_mol": 90.6}
{"bond": "C-H", "radicals_formed": "O[CH]CCCCCCO + hydrogen atom, [H]", "bond_dissociation_enthalpy_kcal_per_mol": 94.4}
{"bond": "C-O", "radicals_formed": "hydroxyl radical, [OH] + [CH2]CCCCCCO", "bond_dissociation_enthalpy_kcal_per_mol": 95.7}
{"bond": "C-H", "radicals_formed": "OCC[CH]CCCCO + hydrogen atom, [H]", "bond_dissociation_enthalpy_kcal_per_mol": 97.7}
{"bond": "C-H", "radicals_formed": "OCCC[CH]CCCO + hydrogen atom, [H]", "bond_dissociation_enthalpy_kcal_per_mol": 97.9}
{"bond": "C-H", "radicals_formed": "OC[CH]CCCCCO + hydrogen atom, [H]", "bond_dissociation_enthalpy_kcal_per_mol": 99.5}
{"bond": "O-H", "radicals_formed": "[O]CCCCCCCO + hydrogen atom, [H]", "bond_dissociation_enthalpy_kcal_per_mol": 106.2}

CN(C)c1cncnc1:

{"bond": "C-N", "radicals_formed": "methyl radical, [CH3] + C[N]c1cncnc1", "bond_dissociation_enthalpy_kcal_per_mol": 71.3}
{"bond": "C-H", "radicals_formed": "[CH2]N(C)c1cncnc1 + hydrogen atom, [H]", "bond_dissociation_enthalpy_kcal_per_mol": 90.8}
{"bond": "C-N", "radicals_formed": "C[N]C + [c]1cncnc1", "bond_dissociation_enthalpy_kcal_per_mol": 95.8}
{"bond": "C-H", "radicals_formed": "CN(C)c1[c]ncnc1 + hydrogen atom, [H]", "bond_dissociation_enthalpy_kcal_per_mol": 103.9}
{"bond": "C-H", "radicals_formed": "CN(C)c1cn[c]nc1 + hydrogen atom, [H]", "bond_dissociation_enthalpy_kcal_per_mol": 109.9}

CC(Br)CCC(N)=O:

{"bond": "C-Br", "radicals_formed": "C[CH]CCC(N)=O + bromine atom, [Br]", "bond_dissociation_enthalpy_kcal_per_mol": 73.3}
{"bond": "C-C", "radicals_formed": "[CH2]C(C)Br + [CH2]C(N)=O", "bond_dissociation_enthalpy_kcal_per_mol": 86.0}
{"bond": "C-C", "radicals_formed": "[CH2]CC(C)Br + N[C]=O", "bond_dissociation_enthalpy_kcal_per_mol": 89.0}
{"bond": "C-C", "radicals_formed": "methyl radical, [CH3] + NC(=O)CC[CH]Br", "bond_dissociation_enthalpy_kcal_per_mol": 90.5}
{"bond": "C-C", "radicals_formed": "C[CH]Br + [CH2]CC(N)=O", "bond_dissociation_enthalpy_kcal_per_mol": 90.8}
{"bond": "C-H", "radicals_formed": "CC(Br)C[CH]C(N)=O + hydrogen atom, [H]", "bond_dissociation_enthalpy_kcal_per_mol": 95.1}
{"bond": "C-H", "radicals_formed": "C[C](Br)CCC(N)=O + hydrogen atom, [H]", "bond_dissociation_enthalpy_kcal_per_mol": 97.9}
{"bond": "C-H", "radicals_formed": "CC(Br)[CH]CC(N)=O + hydrogen atom, [H]", "bond_dissociation_enthalpy_kcal_per_mol": 98.1}
{"bond": "C-N", "radicals_formed": "CC(Br)CC[C]=O + amino radical, [NH2]", "bond_dissociation_enthalpy_kcal_per_mol": 99.7}
{"bond": "C-H", "radicals_formed": "[CH2]C(Br)CCC(N)=O + hydrogen atom, [H]", "bond_dissociation_enthalpy_kcal_per_mol": 99.9}
{"bond": "N-H", "radicals_formed": "CC(Br)CCC([NH])=O + hydrogen atom, [H]", "bond_dissociation_enthalpy_kcal_per_mol": 112.6}

CN(C)CC(O)CCl:

{"bond": "C-N", "radicals_formed": "methyl radical, [CH3] + C[N]CC(O)CCl", "bond_dissociation_enthalpy_kcal_per_mol": 78.5}
{"bond": "C-C", "radicals_formed": "[CH2]N(C)C + O[CH]CCl", "bond_dissociation_enthalpy_kcal_per_mol": 78.9}
{"bond": "C-N", "radicals_formed": "C[N]C + [CH2]C(O)CCl", "bond_dissociation_enthalpy_kcal_per_mol": 81.3}
{"bond": "C-C", "radicals_formed": "CN(C)C[CH]O + [CH2]Cl", "bond_dissociation_enthalpy_kcal_per_mol": 84.3}
{"bond": "C-Cl", "radicals_formed": "[CH2]C(O)CN(C)C + chlorine atom, [Cl]", "bond_dissociation_enthalpy_kcal_per_mol": 85.5}
{"bond": "C-H", "radicals_formed": "CN(C)C[C](O)CCl + hydrogen atom, [H]", "bond_dissociation_enthalpy_kcal_per_mol": 89.8}
{"bond": "C-H", "radicals_formed": "CN(C)[CH]C(O)CCl + hydrogen atom, [H]", "bond_dissociation_enthalpy_kcal_per_mol": 93.1}
{"bond": "C-H", "radicals_formed": "[CH2]N(C)CC(O)CCl + hydrogen atom, [H]", "bond_dissociation_enthalpy_kcal_per_mol": 94.1}
{"bond": "C-O", "radicals_formed": "CN(C)C[CH]CCl + hydroxyl radical, [OH]", "bond_dissociation_enthalpy_kcal_per_mol": 96.0}
{"bond": "C-H", "radicals_formed": "CN(C)CC(O)[CH]Cl + hydrogen atom, [H]", "bond_dissociation_enthalpy_kcal_per_mol": 98.8}
{"bond": "O-H", "radicals_formed": "CN(C)CC([O])CCl + hydrogen atom, [H]", "bond_dissociation_enthalpy_kcal_per_mol": 104.8}